Bond lengths and angles, calculated (gas phase, atoms numbered as in the SMILES, hydrogens last):

C[C@@H]1NCCC[C@@H](F)[C@H]1B(O)O:

bond: length (Å)
C1-C2: 1.519
C2-N3: 1.458
N3-C4: 1.462
C4-C5: 1.527
C5-C6: 1.525
C6-C7: 1.520
C7-F8: 1.418
C7-C9: 1.525
C9-B10: 1.586
B10-O11: 1.363
B10-O12: 1.364
C9-C2: 1.566

angle: value (degrees)
C1-C2-N3: 109.2
C1-C2-C9: 109.8
N3-C2-C9: 115.5
C2-N3-C4: 115.6
N3-C4-C5: 115.9
C4-C5-C6: 115.0
C5-C6-C7: 113.5
C6-C7-F8: 107.3
C6-C7-C9: 115.9
F8-C7-C9: 107.9
C7-C9-B10: 113.0
C7-C9-C2: 112.7
B10-C9-C2: 114.1
C9-B10-O11: 123.1

C[C@@H]1NCCC[C@@H]1CN[C@@H]1CCC[C@@H]2CCCN[C@@H]2C1:

bond: length (Å)
C1-C2: 1.524
C2-N3: 1.468
N3-C4: 1.462
C4-C5: 1.525
C5-C6: 1.524
C6-C7: 1.527
C7-C8: 1.522
C8-N9: 1.457
N9-C10: 1.464
C10-C11: 1.528
C11-C12: 1.527
C12-C13: 1.528
C13-C14: 1.533
C14-C15: 1.532
C15-C16: 1.522
C16-C17: 1.523
C17-N18: 1.457
N18-C19: 1.463
C19-C20: 1.527
C7-C2: 1.539
C20-C10: 1.531
C19-C14: 1.540

angle: value (degrees)
C1-C2-N3: 109.7
C1-C2-C7: 113.5
N3-C2-C7: 112.2
C2-N3-C4: 113.3
N3-C4-C5: 113.7
C4-C5-C6: 110.5
C5-C6-C7: 110.4
C6-C7-C8: 112.5
C6-C7-C2: 111.2
C8-C7-C2: 112.2
C7-C8-N9: 111.1
C8-N9-C10: 113.7
N9-C10-C11: 107.7
N9-C10-C20: 109.1

C[C@@H]1NCCC[C@@H]1Cl:

bond: length (Å)
C1-C2: 1.515
C2-N3: 1.455
N3-C4: 1.461
C4-C5: 1.526
C5-C6: 1.524
C6-C7: 1.521
C7-Cl8: 1.805
C7-C2: 1.532

angle: value (degrees)
C1-C2-N3: 110.2
C1-C2-C7: 113.3
N3-C2-C7: 113.2
C2-N3-C4: 112.3
N3-C4-C5: 113.8
C4-C5-C6: 110.3
C5-C6-C7: 111.5
C6-C7-Cl8: 109.3
C6-C7-C2: 111.0
Cl8-C7-C2: 110.3

C[C@@H]1NCCC[C@H]1[Si](C)(C)C:

bond: length (Å)
C1-C2: 1.519
C2-N3: 1.465
N3-C4: 1.457
C4-C5: 1.522
C5-C6: 1.524
C6-C7: 1.539
C7-Si8: 1.894
Si8-C9: 1.872
Si8-C10: 1.873
Si8-C11: 1.873
C7-C2: 1.542

angle: value (degrees)
C1-C2-N3: 107.7
C1-C2-C7: 113.2
N3-C2-C7: 113.5
C2-N3-C4: 112.8
N3-C4-C5: 113.4
C4-C5-C6: 110.3
C5-C6-C7: 111.8
C6-C7-Si8: 110.6
C6-C7-C2: 109.5
Si8-C7-C2: 114.8
C7-Si8-C9: 109.8
C7-Si8-C10: 112.1
C7-Si8-C11: 109.3
C9-Si8-C10: 110.2

C[C@@H]1NCCCCCO1:

bond: length (Å)
C1-C2: 1.514
C2-N3: 1.428
N3-C4: 1.453
C4-C5: 1.539
C5-C6: 1.531
C6-C7: 1.523
C7-C8: 1.516
C8-O9: 1.415
O9-C2: 1.429

angle: value (degrees)
C1-C2-N3: 109.5
C1-C2-O9: 106.5
N3-C2-O9: 114.7
C2-N3-C4: 118.6
N3-C4-C5: 119.0
C4-C5-C6: 117.1
C5-C6-C7: 117.4
C6-C7-C8: 116.0
C7-C8-O9: 112.5
C8-O9-C2: 117.6